# Calculated isomers (gas phase, 298.15 K)

## C8H12S (±0.4 kcal/mol)

isomer: relative enthalpy (kcal/mol)
- C=CC/C=C\SCC=C: 0.0
- C#C[C@H](CS)CCC=C: 10.0

## C10H8N2O6 (±0.8 kcal/mol)

- CC(=O)C#Cc1nnoc1C(=O)OCOC(C)=O: 0.0
- O=C(CCC(=O)[N+](=O)[O-])c1ccc([N+](=O)[O-])cc1: 50.6
- O=C(/C=C/[N+](=O)[O-])OCc1ccc([N+](=O)[O-])cc1: 58.2
- O=C(/C=C/[C@H](O)c1ccc([N+](=O)[O-])cc1)[N+](=O)[O-]: 67.6

## C5H10O4 (±0.4 kcal/mol)

- O=C(CCO)OCCO: 0.0
- COC(CC(=O)O)OC: 4.8
- COCOC(=O)CCO: 7.0
- COCCOC(=O)CO: 12.7

## C5H9NO4 (±0.5 kcal/mol)

- O=C(O)CCNC(=O)CO: 0.0
- CN(CO)C(=O)CC(=O)O: 4.6
- CC(=O)OCNC(=O)CO: 5.4
- CN(CC(=O)O)C(=O)CO: 8.0
- COCNC(=O)CC(=O)O: 9.0
- COCCC(=O)C[N+](=O)[O-]: 99.8

## C14H30OSSi (±0.3 kcal/mol)

- C[C@H]1C[C@@H]([C@@H](O)C(C)(C)C[Si](C)(C)C)CCS1: 0.0
- C[C@H]1C[C@@H]([C@H](O)C(C)(C)C[Si](C)(C)C)CCS1: 0.7
- C[C@H]1C[C@H]([C@H](O)C(C)(C)C[Si](C)(C)C)CCS1: 1.7
- C[C@H]1C[C@H]([C@@H](O)C(C)(C)C[Si](C)(C)C)CCS1: 2.0

## C3H5NO4S (±0.4 kcal/mol)

- COS(=O)(=O)OCC#N: 0.0
- O=C(CS)OC[N+](=O)[O-]: 37.1
- O=C(C[N+](=O)[O-])OCS: 38.5
- CS(=O)(=O)/C=C/[N+](=O)[O-]: 65.7